## Electron affinities of radicals, computed (gas phase, 298.15 K, machine-learned potential, ±2 kJ/mol)

radical: anion | electron affinity (kJ/mol)
- C[C](CC(N)=O)C(N)=O: C[C-](CC(N)=O)C(N)=O | 178.2
- CC([CH]C(N)=O)C(N)=O: CC([CH-]C(N)=O)C(N)=O | 198.5
- CC(CC([NH])=O)C(N)=O: CC(CC([NH-])=O)C(N)=O | 334.0
- CC(CC(N)=O)C([NH])=O: CC(CC(N)=O)C([NH-])=O | 337.3